Electron affinities of radicals, calculated (isolated molecules, 298.15 K, machine-learned potential, ±2 kJ/mol)

radical: anion | electron affinity (kJ/mol)
N=C([CH]C(N)=O)OCCl: N=C([CH-]C(N)=O)OCCl | 257.5
[NH]C(=O)CC(=N)OCCl: N=C(CC([NH-])=O)OCCl | 338.7
N=C([CH]C(N)=O)OCOC(F)(F)F: N=C([CH-]C(N)=O)OCOC(F)(F)F | 258.4
[NH]C(=O)CC(=N)OCOC(F)(F)F: N=C(CC([NH-])=O)OCOC(F)(F)F | 340.4
N=C([CH]C(N)=O)OCc1ccc(F)cc1: N=C([CH-]C(N)=O)OCc1ccc(F)cc1 | 243.6
[NH]C(=O)CC(=N)OCc1ccc(F)cc1: N=C(CC([NH-])=O)OCc1ccc(F)cc1 | 329.7